Calculated geometry (gas phase, Å, at the energy minimum)

19
C7H4F5NOS
C 1.7268 0.6596 -0.8668
O -1.9231 -0.2895 -0.6071
H 2.3855 0.4692 -1.7103
C -0.8709 0.5989 -0.7935
F -3.4852 1.3124 -0.7049
H 2.8942 -1.6103 3.0703
F -0.8277 1.4901 0.2098
F -1.0678 1.3033 -1.9237
C -3.1203 0.1728 -0.1393
C 0.8958 -0.8247 0.3900
F -4.0193 -0.7523 -0.4140
C 0.4003 -0.2010 -0.8970
H 1.5587 1.7283 -0.7552
S 0.8557 -1.8881 1.7201
F -3.0929 0.3524 1.1732
C 2.4138 -1.2383 2.1788
C 2.0350 -0.1007 0.4071
H 0.3111 -0.8697 -1.7507
N 2.9303 -0.3123 1.4135

Structure: FC(F)(F)OC(F)(F)[C@H]1Cc2ncsc21